## Computed electron affinities of radicals (gas phase, 298.15 K, ±1.8 kJ/mol)

| radical | anion | electron affinity (kJ/mol) |
| --- | --- | --- |
| O=C1NC[C]1O | O=C1NC[C-]1O | 123.2 |
| N#C[CH]N1C=CC=CC1 | N#C[CH-]N1C=CC=CC1 | 131.8 |
| O=C1[N]CC1O | O=C1[N-]CC1O | 286.9 |